**Computed electron affinities of radicals (gas phase, 298.15 K, from a machine-learned potential, ±0.6 kcal/mol)**

radical	anion	electron affinity (kcal/mol)
C=CC1=Nc2ccc([N+](=O)[O-])cc2[N]1	C=Cc1nc2ccc([N+](=O)[O-])cc2[n-]1	88.2
[CH2]C(=O)Nc1ccc2nc(C(=O)O)[nH]c2c1	[CH2-]C(=O)Nc1ccc2nc(C(=O)O)[nH]c2c1	51.4
CC(=O)[N]c1ccc2nc(C(=O)O)[nH]c2c1	CC(=O)[N-]c1ccc2nc(C(=O)O)[nH]c2c1	71.5
CC(=O)Nc1ccc2nc(C([O])=O)[nH]c2c1	CC(=O)Nc1ccc2nc(C(=O)[O-])[nH]c2c1	94.2
CC(=O)Nc1ccc2c(c1)[N]C(C(=O)O)=N2	CC(=O)Nc1ccc2nc(C(=O)O)[n-]c2c1	87.1
[CH2]C(=O)Nc1ccc2nc(C(C)(C)C)[nH]c2c1	[CH2-]C(=O)Nc1ccc2nc(C(C)(C)C)[nH]c2c1	44.0
CC(=O)[N]c1ccc2nc(C(C)(C)C)[nH]c2c1	CC(=O)[N-]c1ccc2nc(C(C)(C)C)[nH]c2c1	59.3
CC(=O)Nc1ccc2c(c1)[N]C(C(C)(C)C)=N2	CC(=O)Nc1ccc2nc(C(C)(C)C)[n-]c2c1	73.9
[CH2]C(=O)Nc1ccc2nc(C(C)=O)[nH]c2c1	[CH2-]C(=O)Nc1ccc2nc(C(C)=O)[nH]c2c1	48.9
CC(=O)[N]c1ccc2nc(C(C)=O)[nH]c2c1	CC(=O)[N-]c1ccc2nc(C(C)=O)[nH]c2c1	67.8
[CH2]C(=O)c1nc2ccc(NC(C)=O)cc2[nH]1	[CH2-]C(=O)c1nc2ccc(NC(C)=O)cc2[nH]1	56.2
CC(=O)Nc1ccc2c(c1)[N]C(C(C)=O)=N2	CC(=O)Nc1ccc2nc(C(C)=O)[n-]c2c1	79.5